## Effects of one substituent, computed (isolated molecules, 298.15 K, ±0.02 eV)

### Bond dissociation enthalpy

substituent: molecule; product; bond dissociation enthalpy (eV)
- tert-butyl: CC(C)(C)c1ncccc1N; CC(C)(C)c1ncc[c]c1N + [H]; 4.863
- phenyl: Nc1cccnc1-c1ccccc1; Nc1[c]ccnc1-c1ccccc1 + [H]; 4.877
- H: Nc1cccnc1 (3-aminopyridine); Nc1[c]ccnc1 + [H]; 4.878
- formyl: Nc1cccnc1C=O; Nc1[c]ccnc1C=O + [H]; 4.898
- trifluoromethoxy: Nc1cccnc1OC(F)(F)F; Nc1[c]ccnc1OC(F)(F)F + [H]; 4.926

### Proton affinity

substituent: molecule; product; proton affinity (eV)
- methylsulfonyl: CS(=O)(=O)COP(=O)(O)O; CS(=O)(=O)C[OH+]P(=O)(O)O; 7.359
- fluoromethyl: O=P(O)(O)OCCF; O=P(O)(O)[OH+]CCF; 7.617
- methoxycarbonyl: COC(=O)COP(=O)(O)O; COC(=O)C[OH+]P(=O)(O)O; 7.703
- trimethylsilyl: C[Si](C)(C)COP(=O)(O)O; C[Si](C)(C)C[OH+]P(=O)(O)O; 7.996
- 4-methylphenyl: Cc1ccc(COP(=O)(O)O)cc1; Cc1ccc(C[OH+]P(=O)(O)O)cc1; 8.086

- acetyl: C=CCNc1cccc(C(C)=O)c1; C=CC[NH2+]c1cccc(C(C)=O)c1; 9.481
- carbamoyl: C=CCNc1cccc(C(N)=O)c1; C=CC[NH2+]c1cccc(C(N)=O)c1; 9.506
- hydroxy: C=CCNc1cccc(O)c1; C=CC[NH2+]c1cccc(O)c1; 9.579
- isopropyl: C=CCNc1cccc(C(C)C)c1; C=CC[NH2+]c1cccc(C(C)C)c1; 9.654
- amino: C=CCNc1cccc(N)c1; C=CC[NH2+]c1cccc(N)c1; 9.705